**Computed torsional energies (gas phase, the rest relaxed at each angle, atoms numbered as in the SMILES, hydrogens last, from a machine-learned potential, ±0.1 kcal/mol)**

O=S1(=O)CCC=C1c1cccs1

C6-C7-C8-C9 angle (degrees)  energy (kcal/mol)
-120                         1.7
-60                          2.3
0                            2.1
60                           2.3
120                          1.7
180                          0.1

C#C[C@@H]1C[C@@H]1/C=C/c1ccc(C#N)cc1

C6-C7-C8-C9 angle (degrees)  energy (kcal/mol)
-120                         1.8
-60                          2.1
0                            0.1
60                           1.8
120                          2.1
180                          0.1

O/N=C/[C@@H]1CO1

N2-C3-C4-C5 angle (degrees)  energy (kcal/mol)
-120                         1.3
-60                          2.7
0                            2.5
60                           3.2
120                          4.9
180                          1.1